Proton affinities (computed, gas phase, 298.15 K, ±0.5 kcal/mol)

FC(F)(F)c1cc(Cc2ccccc2)[nH]n1

ion formed	atom	proton affinity (kcal/mol)
FC(F)(F)c1cc(Cc2ccccc2)[nH][nH+]1	N	212.6

CS(=O)(=O)C(Br)CO

ion formed	atom	proton affinity (kcal/mol)
CS(=O)(=[OH+])C(Br)CO	O	196.3

CSC(N)C(=O)NCC#N

ion formed	atom	proton affinity (kcal/mol)
CSC([NH3+])C(=O)NCC#N	N	214.9
CSC(N)C(=[OH+])NCC#N	O	211.6
C[SH+]C(N)C(=O)NCC#N	S	202.8

NNCOc1cnc[nH]1

ion formed	atom	proton affinity (kcal/mol)
NNCOc1c[nH+]c[nH]1	N	237.2
N[NH2+]COc1cnc[nH]1	N	208.4
[NH3+]NCOc1cnc[nH]1	N	208.1

N#CCNS(=O)(=O)CC=O

ion formed	atom	proton affinity (kcal/mol)
N#CCNS(=O)(=O)CC=[OH+]	O	189.3
N#CCNS(=O)(=[OH+])CC=O	O	187.3
[NH+]#CCNS(=O)(=O)CC=O	N	186.7

COC(=O)COCOc1ccccc1

ion formed	atom	proton affinity (kcal/mol)
COC(=[OH+])COCOc1ccccc1	O	209.9
COC(=O)COC[OH+]c1ccccc1	O	209.7
COC(=O)C[OH+]COc1ccccc1	O	199.3
C[OH+]C(=O)COCOc1ccccc1	O	191.3

NNC1CC(Cl)C1N

ion formed	atom	proton affinity (kcal/mol)
NNC1CC(Cl)C1[NH3+]	N	227.3
NC1C(Cl)CC1N[NH3+]	N	223.6
N[NH2+]C1CC(Cl)C1N	N	223.6

C=CS(=O)(=O)CCC#N

ion formed	atom	proton affinity (kcal/mol)
C=CS(=O)(=[OH+])CCC#N	O	192.4
C=CS(=O)(=O)CCC#[NH+]	N	191.5

NC(=O)CC=Cc1cccc(F)c1

ion formed	atom	proton affinity (kcal/mol)
NC(=[OH+])CC=Cc1cccc(F)c1	O	212.4

CC(C)CC(N)CCc1ccccc1

ion formed	atom	proton affinity (kcal/mol)
CC(C)CC([NH3+])CCc1ccccc1	N	231.3

CC1CCCC(O)N1

ion formed	atom	proton affinity (kcal/mol)
CC1CCCC(O)[NH2+]1	N	226.8

CC1CC(C(N)=O)CCC1=O

ion formed	atom	proton affinity (kcal/mol)
CC1CC(C(N)=[OH+])CCC1=O	O	208.0